Calculated bond dissociation enthalpy by substituent (gas phase, 298.15 K, from a machine-learned potential, ±2 kJ/mol):

substituent,molecule,product,bond dissociation enthalpy (kJ/mol)
H,N#CNCC(=O)O,N#CNC[C]=O + [OH],462.8
2-furyl,N#CNC(C(=O)O)c1ccco1,N#CNC([C]=O)c1ccco1 + [OH],463.5
4-fluorophenyl,N#CNC(C(=O)O)c1ccc(F)cc1,N#CNC([C]=O)c1ccc(F)cc1 + [OH],464.7
4-cyanophenyl,N#CNC(C(=O)O)c1ccc(C#N)cc1,N#CNC([C]=O)c1ccc(C#N)cc1 + [OH],465.7
aminomethyl,N#CNC(CN)C(=O)O,N#CNC([C]=O)CN + [OH],466.9
trifluoromethoxy,N#CNC(OC(F)(F)F)C(=O)O,N#CNC([C]=O)OC(F)(F)F + [OH],468.3

substituent,molecule,product,bond dissociation enthalpy (kJ/mol)
aminomethyl,NCOC(=O)C(N)CN,NC[O] + NCC(N)[C]=O,410.4
methoxy,COC(N)C(=O)OCN,COC(N)[C]=O + NC[O],411.8
benzyl,NCOC(=O)C(N)Cc1ccccc1,NC[O] + NC([C]=O)Cc1ccccc1,412.4
vinyl,C=CC(N)C(=O)OCN,C=CC(N)[C]=O + NC[O],412.6
H,NCOC(=O)CN,NC[O] + NC[C]=O,413.1
cyclopropyl,NCOC(=O)C(N)C1CC1,NC[O] + NC([C]=O)C1CC1,413.6
methyl,CC(N)C(=O)OCN,CC(N)[C]=O + NC[O],413.8
ethynyl,C#CC(N)C(=O)OCN,C#CC(N)[C]=O + NC[O],415.9
methoxycarbonyl,COC(=O)C(N)C(=O)OCN,COC(=O)C(N)[C]=O + NC[O],416.0
tert-butyl,CC(C)(C)C(N)C(=O)OCN,CC(C)(C)C(N)[C]=O + NC[O],417.1
hydroxymethyl,NCOC(=O)C(N)CO,NC[O] + NC([C]=O)CO,417.2
isopropyl,CC(C)C(N)C(=O)OCN,CC(C)C(N)[C]=O + NC[O],417.3
formyl,NCOC(=O)C(N)C=O,NC[O] + NC([C]=O)C=O,418.1
amino,NCOC(=O)C(N)N,NC[O] + NC(N)[C]=O,418.1
dimethylamino,CN(C)C(N)C(=O)OCN,CN(C)C(N)[C]=O + NC[O],418.6
ethyl,CCC(N)C(=O)OCN,CCC(N)[C]=O + NC[O],418.7
fluoro,NCOC(=O)C(N)F,NC[O] + NC(F)[C]=O,418.9
methylthio,CSC(N)C(=O)OCN,CSC(N)[C]=O + NC[O],419.2
acetyl,CC(=O)C(N)C(=O)OCN,CC(=O)C(N)[C]=O + NC[O],419.4
acetoxy,CC(=O)OC(N)C(=O)OCN,CC(=O)OC(N)[C]=O + NC[O],420.0
trifluoromethyl,NCOC(=O)C(N)C(F)(F)F,NC[O] + NC([C]=O)C(F)(F)F,420.1
carboxy,NCOC(=O)C(N)C(=O)O,NC[O] + NC([C]=O)C(=O)O,420.3
mercapto,NCOC(=O)C(N)S,NC[O] + NC(S)[C]=O,421.0
carbamoyl,NCOC(=O)C(N)C(N)=O,NC[O] + NC(=O)C(N)[C]=O,421.8
phenyl,NCOC(=O)C(N)c1ccccc1,NC[O] + NC([C]=O)c1ccccc1,422.3
chloro,NCOC(=O)C(N)Cl,NC[O] + NC(Cl)[C]=O,423.1
hydroxy,NCOC(=O)C(N)O,NC[O] + NC(O)[C]=O,423.4
acetamido,CC(=O)NC(N)C(=O)OCN,CC(=O)NC(N)[C]=O + NC[O],423.4
bromo,NCOC(=O)C(N)Br,NC[O] + NC(Br)[C]=O,424.2
cyano,N#CC(N)C(=O)OCN,N#CC(N)[C]=O + NC[O],424.7
nitro,NCOC(=O)C(N)[N+](=O)[O-],NC[O] + NC([C]=O)[N+](=O)[O-],426.6
methylsulfonyl,CS(=O)(=O)C(N)C(=O)OCN,CS(=O)(=O)C(N)[C]=O + NC[O],432.4